A relaxed molecule: calculated positions (Å); atoms in the order of the SMILES, hydrogens last

C/C(=C\c1ccncc1)C1CCC1

atom,x (Å),y (Å),z (Å)
C1,1.776,0.196,0.747
C2,0.407,-0.361,0.487
C3,-0.641,0.350,0.044
C4,-0.660,1.772,-0.327
C5,-1.756,2.568,0.015
C6,-1.779,3.904,-0.359
N7,-0.805,4.500,-1.054
C8,0.233,3.734,-1.395
C9,0.352,2.389,-1.064
C10,0.272,-1.816,0.802
C11,-0.961,-2.637,0.376
C12,-0.013,-3.829,0.116
C13,1.150,-2.821,0.007
H14,1.786,1.283,0.783
H15,2.149,-0.186,1.699
H16,2.481,-0.130,-0.021
H17,-1.600,-0.152,-0.027
H18,-2.582,2.149,0.574
H19,-2.621,4.529,-0.089
H20,1.011,4.218,-1.971
H21,1.209,1.827,-1.404
H22,0.460,-1.970,1.869
H23,-1.767,-2.763,1.096
H24,-1.370,-2.263,-0.562
H25,-0.219,-4.462,-0.742
H26,0.091,-4.452,1.004
H27,1.275,-2.478,-1.021
H28,2.118,-3.097,0.418